# Calculated geometry and vibrations (isolated molecules, Å, at the energy minimum)

## COC/C=C/C=C/NC(C)=O, C8H13NO2

24
C8H13NO2
C -0.252 3.659 -3.916
O 0.336 2.869 -2.910
C -0.603 2.542 -1.903
C 0.085 1.773 -0.831
C -0.322 0.570 -0.407
C 0.322 -0.180 0.651
C -0.126 -1.378 1.054
N 0.475 -2.131 2.056
C -0.019 -3.346 2.464
C 0.747 -4.006 3.581
O -1.013 -3.838 1.970
H -0.644 4.595 -3.505
H -1.070 3.127 -4.411
H 0.521 3.884 -4.646
H -1.031 3.469 -1.498
H -1.427 1.953 -2.325
H 0.956 2.241 -0.385
H -1.188 0.111 -0.874
H 1.197 0.259 1.118
H -0.994 -1.855 0.624
H 1.300 -1.772 2.503
H 0.190 -3.880 4.507
H 0.813 -5.070 3.372
H 1.746 -3.596 3.712

Harmonic vibrations (cm^-1): 33, 37, 51, 70, 86, 105, 159, 175, 224, 238, 254, 315, 382, 392, 436, 514, 543, 560, 620, 651, 805, 868, 956, 957, 986, 1003, 1006, 1010, 1058, 1113, 1167, 1182, 1189, 1202, 1230, 1239, 1256, 1290, 1312, 1323, 1345, 1406, 1417, 1478, 1480, 1496, 1499, 1510, 1522, 1533, 1691, 1720, 1766, 2964, 2992, 3008, 3046, 3056, 3134, 3140, 3141, 3148, 3157, 3159, 3218, 3646
Zero-point energy: 5.497 eV
Entropy at 298.15 K (vibrations below 60 cm^-1 counted as 60): 483.5 J/(mol K)
Rotational constants (GHz): 5.768, 0.251, 0.245

## COC/C=C/C=C\NC(C)=O, C8H13NO2

24
C8H13NO2
C -3.211 -2.001 1.564
O -1.945 -1.598 1.094
C -0.993 -2.621 1.245
C 0.339 -2.176 0.743
C 0.587 -0.967 0.224
C 1.891 -0.559 -0.259
C 2.189 0.642 -0.780
N 1.282 1.686 -0.933
C 1.636 2.893 -1.485
C 0.509 3.885 -1.619
O 2.766 3.132 -1.857
H -3.891 -1.168 1.417
H -3.175 -2.254 2.628
H -3.579 -2.870 1.010
H -0.914 -2.909 2.303
H -1.315 -3.519 0.699
H 1.137 -2.907 0.818
H -0.244 -0.274 0.171
H 2.695 -1.280 -0.198
H 3.180 0.892 -1.126
H 0.331 1.557 -0.643
H 0.890 4.875 -1.389
H 0.170 3.885 -2.654
H -0.336 3.657 -0.973

Harmonic vibrations (cm^-1): 32, 40, 52, 55, 81, 140, 148, 163, 228, 241, 244, 303, 370, 434, 460, 540, 600, 622, 651, 670, 759, 824, 930, 961, 983, 994, 1001, 1040, 1058, 1070, 1078, 1174, 1183, 1188, 1237, 1254, 1268, 1278, 1302, 1342, 1403, 1420, 1428, 1477, 1482, 1496, 1500, 1506, 1522, 1524, 1683, 1720, 1766, 2959, 2980, 2997, 3054, 3055, 3133, 3142, 3153, 3160, 3168, 3186, 3236, 3658
Zero-point energy: 5.505 eV
Entropy at 298.15 K (vibrations below 60 cm^-1 counted as 60): 483.9 J/(mol K)
Rotational constants (GHz): 2.143, 0.377, 0.323

## COC/C=C\C=C\NC(C)=O, C8H13NO2

24
C8H13NO2
C 3.660 0.889 0.453
O 3.498 2.040 -0.346
C 2.148 2.229 -0.738
C 1.709 1.215 -1.749
C 0.706 0.332 -1.616
C -0.171 0.171 -0.473
C -1.150 -0.746 -0.473
N -2.024 -0.953 0.587
C -3.033 -1.885 0.538
C -3.919 -1.934 1.756
O -3.206 -2.599 -0.429
H 4.713 0.822 0.706
H 3.073 0.969 1.375
H 3.356 -0.017 -0.076
H 1.502 2.222 0.146
H 2.112 3.227 -1.172
H 2.285 1.204 -2.666
H 0.511 -0.340 -2.445
H -0.034 0.804 0.395
H -1.337 -1.401 -1.312
H -1.929 -0.389 1.412
H -4.152 -2.971 1.973
H -4.851 -1.419 1.526
H -3.467 -1.468 2.629

Harmonic vibrations (cm^-1): 18, 25, 42, 79, 80, 118, 162, 190, 194, 257, 307, 340, 390, 415, 497, 510, 546, 593, 623, 668, 765, 856, 939, 953, 968, 992, 1006, 1012, 1036, 1057, 1137, 1167, 1185, 1208, 1223, 1248, 1266, 1301, 1317, 1326, 1381, 1406, 1440, 1476, 1478, 1496, 1497, 1502, 1518, 1533, 1672, 1712, 1768, 2994, 3015, 3056, 3060, 3090, 3134, 3142, 3146, 3160, 3166, 3172, 3216, 3645
Zero-point energy: 5.511 eV
Entropy at 298.15 K (vibrations below 60 cm^-1 counted as 60): 479.4 J/(mol K)
Rotational constants (GHz): 2.977, 0.329, 0.313

## FC(F)/C=C\COC(F)(F)F, C5H5F5O

16
C5H5F5O
F 0.727 -0.057 -3.268
C 0.876 0.762 -2.189
F 1.587 1.839 -2.611
C 1.637 0.062 -1.118
C 1.112 -0.455 -0.009
C -0.333 -0.478 0.353
O -0.426 0.011 1.704
C -1.643 -0.092 2.253
F -2.057 -1.361 2.345
F -2.576 0.562 1.551
F -1.597 0.419 3.466
H -0.113 1.110 -1.899
H 2.699 -0.018 -1.306
H 1.766 -0.943 0.702
H -0.948 0.142 -0.295
H -0.710 -1.501 0.322

Harmonic vibrations (cm^-1): 18, 19, 31, 116, 128, 195, 256, 313, 420, 439, 451, 500, 538, 614, 627, 655, 693, 774, 898, 990, 1005, 1021, 1089, 1094, 1146, 1162, 1194, 1257, 1270, 1295, 1317, 1367, 1378, 1429, 1474, 1522, 1735, 3063, 3115, 3134, 3179, 3197
Zero-point energy: 2.859 eV
Entropy at 298.15 K (vibrations below 60 cm^-1 counted as 60): 433.7 J/(mol K)
Rotational constants (GHz): 2.564, 0.387, 0.385

## C=C[C@H](O/C=C/c1ccc(F)cc1)OC(F)(F)F, C12H10F4O2

28
C12H10F4O2
C -2.777 2.328 -1.177
C -1.552 2.179 -1.670
C -0.292 2.613 -0.984
O 0.700 1.626 -1.010
C 0.348 0.423 -0.452
C 1.214 -0.590 -0.454
C 0.953 -1.914 0.115
C 1.796 -2.976 -0.227
C 1.585 -4.259 0.265
C 0.516 -4.471 1.112
F 0.299 -5.706 1.595
C -0.337 -3.447 1.488
C -0.108 -2.172 0.992
O -0.625 2.977 0.355
C 0.196 3.857 0.961
F 0.288 5.005 0.282
F 1.433 3.395 1.113
F -0.305 4.118 2.154
H -2.943 2.778 -0.210
H -3.638 2.000 -1.739
H -1.387 1.728 -2.640
H 0.157 3.466 -1.489
H -0.645 0.371 -0.027
H 2.175 -0.434 -0.930
H 2.628 -2.795 -0.894
H 2.234 -5.081 0.002
H -1.153 -3.652 2.165
H -0.759 -1.368 1.306

Harmonic vibrations (cm^-1): 8, 12, 25, 41, 58, 85, 108, 149, 176, 181, 223, 259, 292, 353, 375, 396, 422, 429, 444, 492, 514, 527, 550, 572, 618, 644, 647, 697, 722, 754, 811, 822, 827, 859, 874, 903, 938, 958, 973, 973, 983, 1016, 1033, 1034, 1064, 1114, 1123, 1174, 1182, 1215, 1231, 1268, 1276, 1302, 1306, 1320, 1325, 1339, 1365, 1398, 1418, 1445, 1456, 1553, 1636, 1658, 1699, 1719, 3108, 3164, 3174, 3184, 3186, 3188, 3199, 3216, 3216, 3261
Zero-point energy: 5.471 eV
Entropy at 298.15 K (vibrations below 60 cm^-1 counted as 60): 551.0 J/(mol K)
Rotational constants (GHz): 0.872, 0.151, 0.147

## C=C[C@H](O/C=C\c1ccc(F)cc1)OC(F)(F)F, C12H10F4O2

28
C12H10F4O2
C -0.715 2.992 1.279
C -0.392 3.268 0.020
C -0.243 2.220 -1.041
O -0.118 0.919 -0.552
C 1.009 0.661 0.186
C 1.207 -0.498 0.822
C 0.347 -1.678 0.911
C 0.769 -2.734 1.729
C 0.019 -3.893 1.868
C -1.171 -3.990 1.172
F -1.906 -5.109 1.294
C -1.628 -2.974 0.353
C -0.867 -1.820 0.224
O 0.901 2.603 -1.817
C 0.913 2.194 -3.101
F 0.856 0.871 -3.226
F -0.117 2.694 -3.793
F 2.032 2.623 -3.652
H -0.854 1.974 1.616
H -0.841 3.785 2.001
H -0.256 4.286 -0.320
H -1.115 2.193 -1.692
H 1.747 1.448 0.207
H 2.150 -0.561 1.348
H 1.704 -2.643 2.265
H 0.343 -4.708 2.497
H -2.561 -3.094 -0.176
H -1.213 -1.028 -0.420

Harmonic vibrations (cm^-1): 10, 16, 24, 58, 76, 98, 108, 161, 175, 191, 249, 279, 307, 348, 371, 418, 422, 433, 457, 475, 533, 562, 568, 626, 640, 644, 678, 697, 722, 751, 763, 823, 829, 850, 858, 906, 935, 960, 964, 976, 981, 1010, 1024, 1035, 1051, 1085, 1119, 1181, 1190, 1212, 1222, 1261, 1272, 1285, 1308, 1316, 1323, 1341, 1390, 1414, 1440, 1457, 1458, 1551, 1633, 1656, 1698, 1713, 3096, 3160, 3178, 3183, 3191, 3211, 3216, 3217, 3242, 3256
Zero-point energy: 5.489 eV
Entropy at 298.15 K (vibrations below 60 cm^-1 counted as 60): 543.2 J/(mol K)
Rotational constants (GHz): 0.792, 0.176, 0.163